# Calculated vibrations of C=C(C)/C=C/S, C5H8S (gas phase, harmonic)

Vibrational wavenumbers, cm⁻¹: 145, 161, 165, 218, 272, 310, 437, 492, 494, 700, 806, 828, 852, 900, 960, 965, 1003, 1048, 1068, 1274, 1317, 1349, 1415, 1448, 1491, 1506, 1631, 1678, 2704, 3035, 3096, 3134, 3146, 3148, 3188, 3239
Zero-point energy: 297 kJ/mol
Entropy at 298.15 K (vibrations below 60 cm^-1 counted as 60): 351.5 J/(mol K)
Rotational constants (GHz): 8.132, 1.240, 1.083